Computed deprotonation enthalpies (isolated molecules, 298.15 K, ±3 kJ/mol)

CN(C)C(C=NO)(Cc1c[nH]nn1)NOC(F)F

ion formed                           atom  deprotonation enthalpy (kJ/mol)
CN(C)C(C=NO)(Cc1c[n-]nn1)NOC(F)F     N     1390
CN(C)C(C=N[O-])(Cc1c[nH]nn1)NOC(F)F  O     1442
CN(C)C(C=NO)(Cc1c[nH]nn1)[N-]OC(F)F  N     1485

CN(C)C(CN)(c1nnon1)n1nnc([Si](C)(C)C)n1

ion formed                                   atom  deprotonation enthalpy (kJ/mol)
CN(C)C(C[NH-])(c1nnon1)n1nnc([Si](C)(C)C)n1  N     1570

CN(C)C(CO)C1CCNCC1[N+](=O)[O-]

ion formed                         atom  deprotonation enthalpy (kJ/mol)
CN(C)C(CO)C1CCNC[C-]1[N+](=O)[O-]  C     1478
CN(C)C(C[O-])C1CCNCC1[N+](=O)[O-]  O     1522
CN(C)C(CO)C1CC[N-]CC1[N+](=O)[O-]  N     1549

CN(C)C(N)c1ccc(OC(F)(F)F)s1

ion formed                       atom  deprotonation enthalpy (kJ/mol)
CN(C)C([NH-])c1ccc(OC(F)(F)F)s1  N     1569

CN(C)C(Nc1cccc(O)c1)C1CCCCCCS1

ion formed                         atom  deprotonation enthalpy (kJ/mol)
CN(C)C(Nc1cccc([O-])c1)C1CCCCCCS1  O     1450
CN(C)C([N-]c1cccc(O)c1)C1CCCCCCS1  N     1490